# Calculated geometry (isolated molecules, Å, at the energy minimum)

32
C15H14O2S
C -1.0381 1.6170 -0.0238
C -0.0264 -3.4430 -1.6493
S 1.6589 0.1921 -1.3503
H -1.6825 0.7700 -0.2800
H -0.7919 0.1683 -2.8173
C 0.8723 0.9303 3.0727
C -1.4682 -1.8854 -2.8023
O 2.9923 -0.3261 -1.4369
H -1.3893 2.7345 3.1423
H 2.7956 0.0188 3.3667
C 1.3209 0.4983 0.3564
O 1.2711 1.3421 -2.1134
H -1.8591 -3.9858 -2.6234
C 0.1439 1.1186 0.7695
H -0.7506 2.1052 -0.9507
C -1.7372 2.5566 0.9720
H -1.2963 3.5502 0.8861
C -0.0701 1.3264 2.1336
H 1.7596 -2.5982 -0.7868
H -2.8059 2.6459 0.7891
C -1.4092 1.9799 2.3576
H 3.1864 -0.3648 0.9455
H 0.6988 1.0974 4.1275
H -2.3599 -1.6876 -3.3794
C 2.2745 0.0988 1.2922
C -0.6018 -0.8428 -2.4884
C 0.8474 -2.4114 -1.3356
C -1.1829 -3.1789 -2.3797
C 0.5461 -1.1183 -1.7555
H 0.1960 -4.4515 -1.3323
H -2.1434 1.2233 2.6476
C 2.0489 0.3199 2.6460

Structure: O=S(=O)(c1ccccc1)c1cccc2c1CCC2

19
C7H10O2
H -1.0387 0.6986 -0.2682
O -0.7588 -0.1888 -2.5488
C 0.1304 -0.5733 -1.6144
H -0.8086 1.5917 3.3517
C 1.2327 0.0092 3.0701
H 1.4418 -0.8688 0.6161
C 0.3846 0.3444 2.0858
H 2.0648 -0.6553 2.8835
H -1.7190 0.7658 2.0827
H -0.7089 2.1449 1.6767
H -0.5893 -1.8439 -3.7891
C -0.7772 1.2639 2.3156
H -1.3278 -0.3673 -4.4714
H 0.4379 -0.4692 -4.2218
C -0.5379 -0.7596 -3.8415
C -0.1770 0.0488 -0.3131
H 1.1108 0.3924 4.0732
O 1.0442 -1.3291 -1.8399
C 0.5959 -0.2044 0.7528

Structure: C=C(C)/C=C/C(=O)OC

19
C7H10O2
C -0.4895 -1.1577 1.0068
C 0.7204 -1.0799 0.4254
H -2.6233 1.5202 0.4072
H 1.4880 -1.7599 0.7688
C 1.1646 -0.1899 -0.6673
C -1.7002 0.9899 0.1829
C -1.6962 -0.3367 0.8824
H 4.0841 0.9582 -1.3739
O 0.4995 0.2356 -1.5793
H 2.8921 0.3617 -2.5637
H -1.6027 0.8717 -0.8921
H -3.7327 -0.2451 1.4499
C 3.0303 0.8526 -1.6037
H -0.8605 1.6030 0.5110
C -2.8057 -0.7995 1.4827
H -2.8065 -1.7447 2.0081
O 2.4859 0.0492 -0.5529
H -0.5907 -1.9527 1.7377
H 2.5431 1.8239 -1.6299

Structure: C=C(C)/C=C\C(=O)OC

18
C7H8O3
H 0.5250 -0.9604 0.5145
C -0.6914 1.3422 1.4572
H -0.0669 1.0846 2.3121
O -0.1194 -0.7009 -1.4279
C 1.4553 1.5105 0.1941
C 2.6134 1.8338 0.2680
H 0.8783 -2.4968 -1.1621
H -0.4525 1.6475 -0.6645
H -0.8958 -2.6258 -1.3079
C -0.1875 -0.3713 -0.0795
O -1.8169 0.4517 1.4091
H -1.0687 2.3530 1.5706
H 0.0929 -2.2240 -2.7323
C -0.0105 -2.0993 -1.6594
C -1.5781 -0.5568 0.5360
O -2.3689 -1.4232 0.3132
H 3.6347 2.1198 0.3173
C 0.0570 1.1154 0.1414

Structure: C#C[C@@H]1COC(=O)[C@H]1OC